Computed conformers (isolated molecules, atoms numbered as in the SMILES, hydrogens last, ±0.4 kJ/mol)

**ON[C@H]1CC[C@H](CCC(F)(F)F)C1**

| conformer | shape | relative energy (kJ/mol) |
| --- | --- | --- |
| 1 | H14-O1-N2-C3 126°; O1-N2-C3-C4 173°; C5-C6-C7-C8 65°; C6-C7-C8-C9 -178°; C7-C8-C9-F10 60° | 0.0 |
| 2 | H14-O1-N2-C3 -127°; O1-N2-C3-C4 71°; C5-C6-C7-C8 180°; C6-C7-C8-C9 -177°; C7-C8-C9-F10 61° | 0.9 |
| 3 | H14-O1-N2-C3 -127°; O1-N2-C3-C4 76°; C5-C6-C7-C8 178°; C6-C7-C8-C9 -178°; C7-C8-C9-F10 180° | 1.3 |
| 4 | H14-O1-N2-C3 124°; O1-N2-C3-C4 171°; C5-C6-C7-C8 -174°; C6-C7-C8-C9 -62°; C7-C8-C9-F10 72° | 1.6 |
| 5 | H14-O1-N2-C3 -124°; O1-N2-C3-C4 76°; C5-C6-C7-C8 62°; C6-C7-C8-C9 -179°; C7-C8-C9-F10 -179° | 3.2 |

**ON[C@H]1CC[C@@H](CCC(F)(F)F)C1**

| conformer | shape | relative energy (kJ/mol) |
| --- | --- | --- |
| 1 | H14-O1-N2-C3 128°; O1-N2-C3-C4 174°; C5-C6-C7-C8 -64°; C6-C7-C8-C9 -177°; C7-C8-C9-F10 -60° | 0.0 |
| 2 | H14-O1-N2-C3 125°; O1-N2-C3-C4 169°; C5-C6-C7-C8 -179°; C6-C7-C8-C9 178°; C7-C8-C9-F10 180° | 2.4 |
| 3 | H14-O1-N2-C3 -124°; O1-N2-C3-C4 74°; C5-C6-C7-C8 -64°; C6-C7-C8-C9 -179°; C7-C8-C9-F10 60° | 2.7 |
| 4 | H14-O1-N2-C3 -124°; O1-N2-C3-C4 74°; C5-C6-C7-C8 -179°; C6-C7-C8-C9 177°; C7-C8-C9-F10 180° | 3.2 |
| 5 | H14-O1-N2-C3 127°; O1-N2-C3-C4 56°; C5-C6-C7-C8 -64°; C6-C7-C8-C9 -179°; C7-C8-C9-F10 -60° | 4.5 |

**ON[C@H]1CC[C@H](F)[C@H]2C[C@@]12[C@H](O)C1CCCC1**

| conformer | shape | relative energy (kJ/mol) |
| --- | --- | --- |
| 1 | H18-O1-N2-C3 -128°; O1-N2-C3-C4 79°; C9-C10-C11-O12 -10°; C10-C11-O12-H30 -169°; C10-C11-C13-C14 178° | 0.0 |
| 2 | H18-O1-N2-C3 126°; O1-N2-C3-C4 55°; C9-C10-C11-O12 67°; C10-C11-O12-H30 46°; C10-C11-C13-C14 71° | 1.1 |
| 3 | H18-O1-N2-C3 123°; O1-N2-C3-C4 55°; C9-C10-C11-O12 66°; C10-C11-O12-H30 32°; C10-C11-C13-C14 -74° | 2.2 |
| 4 | H18-O1-N2-C3 -127°; O1-N2-C3-C4 80°; C9-C10-C11-O12 -154°; C10-C11-O12-H30 174°; C10-C11-C13-C14 75° | 3.7 |

**ON[C@H]1CC[C@H]2[C@@H]1CN[C@@H]1CCC[C@H]21**

| conformer | shape | relative energy (kJ/mol) |
| --- | --- | --- |
| 1 | H15-O1-N2-C3 126°; O1-N2-C3-C4 168°; C5 on C6 axial; C3 on C7 equatorial; C11 on C10 equatorial; C13 on C14 axial | 0.0 |
| 2 | H15-O1-N2-C3 127°; O1-N2-C3-C4 -73°; C5 on C6 axial; C3 on C7 equatorial; C11 on C10 equatorial; C13 on C14 axial | 3.7 |
| 3 | H15-O1-N2-C3 126°; O1-N2-C3-C4 57° | 8.0 |
| 4 | H15-O1-N2-C3 128°; O1-N2-C3-C4 168° | 8.3 |
| 5 | H15-O1-N2-C3 -126°; O1-N2-C3-C4 -174° | 8.8 |